**Bird cut from silicon carbide, C12H36Si14, heated, 1.5 ps at each temperature, computed**

temperature (K),bonds left from before heating,pieces,outcome
300,100%,1,holds its shape
700,100%,1,holds its shape
1100,100%,1,holds its shape
1600,100%,1,holds its shape
2200,100%,1,holds its shape